Relaxed molecules: calculated positions (pm); atoms in no particular order

26
C9H15BrSi
C -73.6 -7.4 -58.0
H -148.5 378.4 16.9
C 143.4 -222.4 151.8
H -138.2 -85.6 -97.8
Si -100.6 170.2 -108.7
H -265.6 279.2 -257.9
H 98.6 -435.3 150.0
H -336.6 139.4 -177.5
C 23.5 -47.1 26.6
H 139.7 227.9 -127.4
H -225.1 239.4 94.4
C 164.6 -359.9 191.2
H -52.2 267.3 114.1
C -246.1 176.9 -225.3
Br 289.8 -574.7 326.5
C -134.9 273.4 43.3
C 53.0 234.8 -193.3
H 209.8 -147.5 193.5
H 331.4 -327.0 320.4
H 75.1 177.4 -283.3
H 41.0 339.4 -222.0
C 261.8 -396.2 275.4
C 46.0 -184.4 66.8
H -227.8 116.7 -314.4
H -20.4 -259.5 25.1
H 91.4 26.3 69.5

Bonds of each atom but hydrogen, with their lengths:
C1: H4 109.0, Si5 186.7, C9 134.8
C3: C12 144.6, H18 108.4, C23 134.7
Si5: C1 186.7, C14 186.6, C16 186.9, C17 186.9
C9: C1 134.8, C23 144.8, H26 108.8
C12: C3 144.6, H7 108.3, C22 133.6
C14: Si5 186.6, H6 109.1, H8 109.0, H24 109.1
Br15: C22 187.8
C16: H2 109.1, Si5 186.9, H11 109.1, H13 109.0
C17: Si5 186.9, H10 109.1, H20 109.0, H21 109.1
C22: C12 133.6, Br15 187.8, H19 108.0
C23: C3 134.7, C9 144.8, H25 108.6

Double bonds: C1=C9, C3=C23, C12=C22

SMILES: C[Si](C)(C)/C=C/C=C/C=C/Br

Atoms in the order of the SMILES: C16, Si5, C17, C14, C1, C9, C23, C3, C12, C22, Br15

---

28
C11H16O
C 56.0 65.2 44.2
C 237.8 135.6 214.0
C -25.2 -168.9 9.1
O 269.7 -42.8 60.7
H -238.5 -141.3 33.4
C -148.7 -146.4 95.7
H -198.6 -59.0 -332.9
H -45.4 -245.8 -65.6
H -178.8 45.3 -107.2
C 19.1 -40.1 -60.5
H 345.3 129.8 227.4
H -210.4 -5.9 256.0
H 60.9 163.3 -4.8
H -105.9 173.7 -307.3
H -45.6 162.3 217.0
H 108.6 -61.7 -119.0
C -138.3 -20.7 176.5
C -46.7 74.0 154.3
C 195.7 43.5 102.2
H 61.8 104.1 -290.9
H -30.4 -126.8 -315.9
C -86.8 12.9 -154.0
H -163.7 -231.5 162.4
H 57.1 -204.7 71.1
H 188.4 104.5 306.1
C -44.4 91.0 -275.1
C -100.0 -48.2 -290.3
H 207.4 238.4 193.9

Bonds of each atom but hydrogen, with their lengths:
C1: C10 153.0, H13 109.8, C18 150.8, C19 152.8
C2: H11 108.5, C19 150.8, H25 109.0, H28 109.1
C3: C6 152.5, H8 109.1, C10 153.0, H24 109.1
O4: C19 121.0
C6: C3 152.5, H5 109.4, C17 149.8, H23 109.2
C10: C1 153.0, C3 153.0, H16 109.1, C22 150.9
C17: C6 149.8, H12 108.3, C18 133.6
C18: C1 150.8, H15 108.3, C17 133.6
C19: C1 152.8, C2 150.8, O4 121.0
C22: H9 108.2, C10 150.9, C26 150.2, C27 150.0
C26: H14 108.0, H20 108.2, C22 150.2, C27 150.7
C27: H7 108.0, H21 108.1, C22 150.0, C26 150.7

Double bonds: O4=C19, C17=C18

SMILES: CC(=O)[C@@H]1C=CCC[C@H]1C1CC1

Atoms in the order of the SMILES: C2, C19, O4, C1, C18, C17, C6, C3, C10, C22, C26, C27

---

20
C5H9BO4S
O 11.4 -68.3 124.5
S -151.4 -282.6 128.0
C -270.6 -181.4 217.4
O 108.9 -159.1 -57.6
H 81.9 -261.8 148.7
H 80.5 437.1 -192.7
H -369.3 -220.4 194.0
H -1.9 -185.3 287.4
O 177.8 282.7 -346.4
B 124.6 251.5 -224.6
H 159.4 21.8 -225.7
C 66.9 -62.9 1.3
C -1.7 -199.7 179.7
O 73.0 351.9 -149.1
H -254.3 -188.1 324.8
C 69.2 76.7 -48.5
H 211.9 206.8 -393.7
C 120.5 105.8 -168.6
H 27.9 153.0 16.1
H -264.7 -77.9 185.0

Bonds of each atom but hydrogen, with their lengths:
O1: C12 135.2, C13 143.1
S2: C3 180.1, C13 178.8
C3: S2 180.1, H7 108.7, H15 108.8, H20 108.6
O4: C12 120.4
O9: B10 136.5, H17 95.7
B10: O9 136.5, O14 135.8, C18 156.1
C12: O1 135.2, O4 120.4, C16 148.2
C13: O1 143.1, S2 178.8, H5 108.7, H8 108.7
O14: H6 96.0, B10 135.8
C16: C12 148.2, C18 133.8, H19 108.2
C18: B10 156.1, H11 108.8, C16 133.8

Double bonds: O4=C12, C16=C18

SMILES: CSCOC(=O)/C=C/B(O)O

Atoms in the order of the SMILES: C3, S2, C13, O1, C12, O4, C16, C18, B10, O14, O9

---

28
C10H17N
H -24.3 342.2 2.2
H 157.4 156.2 103.2
C -125.8 -84.5 -71.9
H -202.4 -46.2 -138.9
H -128.8 218.5 86.0
H -237.1 160.5 -130.7
H -353.2 -226.2 -25.8
C 229.8 -65.1 -21.0
C 91.3 -44.7 46.1
C 294.9 -13.4 109.1
C -19.9 137.9 -88.8
C -25.0 -2.4 -38.8
H 127.3 55.8 246.3
H 316.1 -95.2 177.7
C 160.6 54.8 142.7
H 254.3 -165.2 -55.7
H 244.1 5.6 -102.8
H 383.1 49.6 100.4
C -142.1 211.4 -134.9
H -131.0 279.6 -217.9
H -70.9 -258.8 41.7
H 67.3 -135.1 101.8
H 71.9 164.2 -140.2
H -288.2 -182.3 115.6
C -77.8 248.6 -4.3
H -144.4 -292.7 -112.7
N -278.2 -247.4 38.7
C -148.7 -225.7 -26.7

Bonds of each atom but hydrogen, with their lengths:
C3: H4 108.7, C12 134.2, C28 150.0
C8: C9 155.2, C10 154.4, H16 108.7, H17 109.1
C9: C8 155.2, C12 150.1, C15 155.0, H22 108.9
C10: C8 154.4, H14 108.8, C15 154.3, H18 108.7
C11: C12 149.0, C19 149.9, H23 108.4, C25 150.8
C12: C3 134.2, C9 150.1, C11 149.0
C15: H2 108.9, C9 155.0, C10 154.3, H13 108.8
C19: H6 107.9, C11 149.9, H20 108.0, C25 150.2
C25: H1 108.0, H5 108.0, C11 150.8, C19 150.2
N27: H7 101.2, H24 101.3, C28 146.7
C28: C3 150.0, H21 108.8, H26 109.1, N27 146.7

Double bond: C3=C12

SMILES: NC/C=C(\C1CCC1)C1CC1

Atoms in the order of the SMILES: N27, C28, C3, C12, C9, C8, C10, C15, C11, C25, C19

---

21
C5H10ClN3O2
O -265.5 256.5 90.9
H -350.4 21.9 58.7
N 18.2 111.6 -23.7
H -225.0 -20.6 -55.8
N -271.7 47.5 2.1
H 318.3 -41.5 97.9
C 121.4 -232.8 8.9
Cl 15.0 -244.8 152.1
H 176.8 -43.5 179.0
C 31.8 -14.1 -67.7
H 87.7 144.1 41.5
O -47.2 -68.8 -144.0
H -64.8 299.7 -50.5
C 156.6 -87.5 -18.5
H 210.4 -291.1 30.9
N 220.6 -17.0 91.5
H -113.6 176.5 -169.4
H 67.0 -275.4 -74.6
H 225.4 -87.3 -103.5
C -218.7 170.8 18.4
C -92.5 195.8 -64.2

Bonds of each atom but hydrogen, with their lengths:
O1: C20 121.6
N3: C10 133.9, H11 100.7, C21 144.9
N5: H2 100.3, H4 100.9, C20 135.2
C7: Cl8 178.8, C14 152.0, H15 108.6, H18 108.4
Cl8: C7 178.8
C10: N3 133.9, O12 122.7, C14 152.9
O12: C10 122.7
C14: C7 152.0, C10 152.9, N16 145.5, H19 109.4
N16: H6 100.9, H9 101.4, C14 145.5
C20: O1 121.6, N5 135.2, C21 152.9
C21: N3 144.9, H13 108.4, H17 109.0, C20 152.9

Double bonds: O1=C20, C10=O12

SMILES: NC(=O)CNC(=O)[C@@H](N)CCl

Atoms in the order of the SMILES: N5, C20, O1, C21, N3, C10, O12, C14, N16, C7, Cl8

---

30
C10H18P2
H -159.1 257.9 250.8
H -107.8 -392.9 -132.8
C 82.6 -23.7 -111.6
C 187.6 -319.4 -164.9
H 180.6 -424.3 -193.5
C -187.2 319.5 165.4
H -86.6 -225.1 -187.8
C -84.2 -291.3 -101.2
H -147.6 41.5 196.8
C 84.2 291.3 100.4
H -24.1 123.9 -214.8
P -80.0 292.0 18.6
H 159.7 -258.1 -250.5
H 208.2 -101.2 42.6
H -179.4 424.3 194.3
H 86.9 225.6 187.3
C 13.1 -68.8 122.4
H -291.2 300.0 139.4
H 108.1 393.1 131.1
P 79.7 -292.1 -18.7
H -160.2 -259.4 -30.0
C -104.2 107.7 -9.6
C -13.4 68.6 -122.2
H -208.6 100.9 -42.3
H 159.7 258.8 28.9
H 147.3 -41.6 -196.5
C 103.8 -107.8 9.9
H 291.3 -299.2 -138.3
H 23.8 -124.1 215.1
C -82.8 23.7 111.9

Bonds of each atom but hydrogen, with their lengths:
C3: C23 133.6, H26 108.2, C27 149.3
C4: H5 109.0, H13 108.9, P20 183.7, H28 108.9
C6: H1 109.0, P12 183.8, H15 109.0, H18 109.0
C8: H2 109.0, H7 109.0, P20 183.5, H21 108.9
C10: P12 183.4, H16 109.0, H19 109.0, H25 108.9
P12: C6 183.8, C10 183.4, C22 188.0
C17: C27 149.7, H29 108.5, C30 133.7
P20: C4 183.7, C8 183.5, C27 188.1
C22: P12 188.0, C23 149.8, H24 109.6, C30 149.3
C23: C3 133.6, H11 108.4, C22 149.8
C27: C3 149.3, H14 109.6, C17 149.7, P20 188.1
C30: H9 108.3, C17 133.7, C22 149.3

Double bonds: C3=C23, C17=C30

SMILES: CP(C)[C@H]1C=C[C@H](P(C)C)C=C1

Atoms in the order of the SMILES: C8, P20, C4, C27, C3, C23, C22, P12, C10, C6, C30, C17